Calculated reaction energies (isolated molecules, 298.15 K, ±0.03 eV)

reaction: heat of reaction (eV) | ΔG (eV)
CC(=O)c1cnoc1 + chlorine, ClCl = O=C(CCl)c1cnoc1 + hydrogen chloride, Cl: -1.065 | -1.040
CC(=O)c1cnoc1 + methanol, CO = COC(C)(O)c1cnoc1: -0.339 | 0.232
CC(=O)c1cnoc1 + hydrogen, [H][H] = CC(O)c1cnoc1: -0.523 | -0.136
CC(=O)c1cnoc1 + chlorine, ClCl = CC(=O)c1cnoc1Cl + hydrogen chloride, Cl: -1.133 | -1.098
CC(=O)c1cnsc1 + nitric acid, O[N+](=O)[O-] = CC(=O)c1csnc1[N+](=O)[O-] + water, O: -0.918 | -0.854
CC(=O)c1cnsc1 + nitric acid, O[N+](=O)[O-] = CC(=O)c1cnsc1[N+](=O)[O-] + water, O: -0.766 | -0.705
CC(=O)c1cnsc1 + hydrogen cyanide, C#N = CC(O)(C#N)c1cnsc1: -0.321 | 0.176
CC(=O)c1cnsc1 + chlorine, ClCl = CC(=O)c1cnsc1Cl + hydrogen chloride, Cl: -1.025 | -0.987
CC(=O)c1cnsn1 + chlorine, ClCl = CC(=O)c1nsnc1Cl + hydrogen chloride, Cl: -1.058 | -1.027
CC(=O)c1cnsn1 + chlorine, ClCl = O=C(CCl)c1cnsn1 + hydrogen chloride, Cl: -1.013 | -0.987
CC(=O)c1cnsn1 + methanol, CO = COC(C)(O)c1cnsn1: -0.346 | 0.235
CC(=O)c1cnsn1 + hydrogen, [H][H] = CC(O)c1cnsn1: -0.587 | -0.193
CC(=O)c1conn1 + chlorine, ClCl = CC(=O)c1nnoc1Cl + hydrogen chloride, Cl: -1.018 | -0.996
CC(=O)c1conn1 + methylamine, CN = CN=C(C)c1conn1 + water, O: 0.011 | 0.103
CC(=O)c1conn1 + nitric acid, O[N+](=O)[O-] = CC(=O)c1nnoc1[N+](=O)[O-] + water, O: -0.545 | -0.512
CC(=O)c1conn1 + methane, C = ethane, CC + O=Cc1conn1: 0.478 | 0.456